**Tautomers, computed (isolated molecules, 298.15 K, machine-learned potential, ±0.016 eV)**

tautomer A: tautomer B | ΔH (A to B) (eV) | ΔG (A to B) (eV)
N#CC=C(O)CC#N: N#CCC(=O)CC#N | -0.077 | -0.081
N#CCC(O)=CC(F)(F)F: N#CCC(=O)CC(F)(F)F | -0.304 | -0.315
N#CC=C(O)CC(F)(F)F: N#CCC(=O)CC(F)(F)F | -0.175 | -0.193
N#CC=C(O)C=CO: N#CCC(=O)CC=O | -0.293 | -0.334
N#CC=C(O)CC=O: N#CCC(=O)CC=O | -0.149 | -0.171
N#CCC(=O)C=CO: N#CCC(=O)CC=O | 0.180 | 0.136
N#CCC(O)=CC=O: N#CCC(=O)CC=O | 0.156 | 0.105
N#CC=C(O)CCl: N#CCC(=O)CCl | -0.108 | -0.129
N#CCC(O)=CCl: N#CCC(=O)CCl | -0.215 | -0.239
N#CCC(O)C=O: N#CCC(=O)CO | -0.078 | -0.095
N#CC=C(O)CO: N#CCC(=O)CO | -0.217 | -0.219
N#CCC(O)=CO: N#CCC(=O)CO | -0.308 | -0.304
N#CCC=C(O)Br: N#CCCC(=O)Br | -0.824 | -0.814